## Calculated isomers (gas phase, 298.15 K, ±1 kJ/mol)

### C16H16O2

| isomer | ΔH relative to the lowest isomer listed (kJ/mol) |
| --- | --- |
| C=CO[C@H](/C=C/c1ccco1)Cc1ccccc1 | 0.0 |
| C=CO[C@H](/C=C\c1ccco1)Cc1ccccc1 | 4.0 |

### C8H11NO3

| isomer | ΔH relative to the lowest isomer listed (kJ/mol) |
| --- | --- |
| CC(=O)NCC(=O)/C=C/CC=O | 0.0 |
| CC(=O)NCC(=O)/C=C\CC=O | 0.1 |